**Conformers of CC#CC[C@H](O)[C@@H](O)CC(=O)O, computed (gas phase, atoms numbered as in the SMILES, hydrogens last, ±0.1 kcal/mol)**

conformer	shape	energy above the lowest (kcal/mol)
1	C3-C4-C5-O6 75°; C4-C5-O6-H19 -168°; C4-C5-C7-O8 180°; C5-C7-O8-H21 -173°; C5-C7-C9-C10 -177°; hydrogen bond O6-H···O8 2.19 Å; hydrogen bond O8-H···O11 2.09 Å	0.00
2	C3-C4-C5-O6 -54°; C4-C5-O6-H19 53°; C4-C5-C7-O8 176°; C5-C7-O8-H21 -42°; C5-C7-C9-C10 -54°; hydrogen bond O8-H···O6 2.14 Å; hydrogen bond O12-H···O8 1.84 Å	0.73
3	C3-C4-C5-O6 45°; C4-C5-O6-H19 -35°; C4-C5-C7-O8 -59°; C5-C7-O8-H21 -172°; C5-C7-C9-C10 176°; hydrogen bond O8-H···O11 2.09 Å	0.89
4	C3-C4-C5-O6 -53°; C4-C5-O6-H19 54°; C4-C5-C7-O8 -180°; C5-C7-O8-H21 -45°; C5-C7-C9-C10 -58°; hydrogen bond O8-H···O6 2.19 Å	1.79
5	C3-C4-C5-O6 -159°; C4-C5-O6-H19 -167°; C4-C5-C7-O8 172°; C5-C7-O8-H21 -179°; C5-C7-C9-C10 171°; hydrogen bond O6-H···O8 2.09 Å	2.72